Tautomers, computed (isolated molecules, 298.15 K, ±0.5 kcal/mol):

tautomer A: tautomer B; ΔH (A to B) (kcal/mol); ΔG (A to B) (kcal/mol)
- COC(=O)N1CC(OC(C)=O)CC1=O: COC(=O)N1CC(OC(C)=O)C=C1O; 13.2; 13.4
- COC(=O)N1CC(OC(C)=O)CC1=O: C=C(O)OC1C=C(O)N(C(=O)OC)C1; 39.1; 40.2
- COC(=O)N1CC(OC(C)=O)CC1=O: C=C(O)OC1CC(=O)N(C(=O)OC)C1; 27.6; 28.4
- COC(=O)N1CC(S(C)(=O)=O)CC1=O: COC(=O)N1CC(S(C)(=O)=O)C=C1O; 12.0; 12.2
- COC(=O)N1CC(c2ccccc2)CC1=O: COC(=O)N1CC(c2ccccc2)C=C1O; 14.9; 15.3
- COC1CC(=O)N(C(=O)O)C1: COC1C=C(O)N(C(=O)O)C1; 20.1; 19.8
- COC1CC(=O)N(C(C)(C)C)C1: COC1C=C(O)N(C(C)(C)C)C1; 26.8; 26.9
- COC1CC(=O)N(C(C)=O)C1: C=C(O)N1CC(OC)C=C1O; 44.7; 45.0
- COC1CC(=O)N(C(C)=O)C1: COC1C=C(O)N(C(C)=O)C1; 17.1; 17.2
- COC1CC(=O)N(C(C)=O)C1: C=C(O)N1CC(OC)CC1=O; 17.2; 17.9
- COC1CC(=O)N(C(C)C)C1: COC1C=C(O)N(C(C)C)C1; 26.6; 26.9
- COC1CC(=O)N(C(F)(F)F)C1: COC1C=C(O)N(C(F)(F)F)C1; 21.1; 21.3
- COC1CC(=O)N(C2CC2)C1: COC1C=C(O)N(C2CC2)C1; 24.6; 25.1
- COC1CC(=O)N(C=O)C1: COC1C=C(O)N(C=O)C1; 18.2; 18.7
- COC1CC(=O)N(CO)C1: COC1C=C(O)N(CO)C1; 25.7; 26.5
- COC1CC(=O)N(Cc2ccccc2)C1: COC1C=C(O)N(Cc2ccccc2)C1; 26.8; 27.0